# Electron affinities of radicals (computed, isolated molecules, 298.15 K, from a machine-learned potential, ±2 kJ/mol)

radical	anion	electron affinity (kJ/mol)
CC(C)c1cc(C[NH])oc1C(C)C	CC(C)c1cc(C[NH-])oc1C(C)C	90